Molecules relaxed and distorted, calculated positions (Å). Atoms in the order of the SMILES, hydrogens last

## CC[C@@H]1C=CCC[C@@H]1c1ccco1

11.738 eV higher:
{"atoms": ["C", "C", "C", "C", "C", "C", "C", "C", "C", "C", "C", "C", "O", "H", "H", "H", "H", "H", "H", "H", "H", "H", "H", "H", "H", "H", "H", "H", "H"],
 "positions": [[1.44, 2.432, 1.103], [0.342, 1.359, 0.532], [0.972, 0.206, 0.432], [2.206, 0.337, -0.95], [2.078, -0.235, -2.32], [0.848, -0.968, -2.573], [-0.445, -0.685, -1.619], [0.033, -0.901, -0.103], [-1.156, -0.951, 0.605], [-2.781, -0.798, 0.694], [-3.198, -1.064, 1.92], [-2.199, -1.229, 2.626], [-0.842, -1.195, 1.886], [2.187, 2.704, 0.32], [2.093, 1.917, 1.961], [0.966, 3.374, 1.417], [-0.439, 1.288, 1.437], [-0.122, 1.837, -0.193], [1.467, -0.335, 1.061], [3.088, 0.967, -0.458], [2.893, -0.051, -2.909], [0.809, -2.045, -2.738], [0.436, -0.528, -3.665], [-0.851, 0.564, -1.686], [-1.178, -1.171, -2.11], [0.562, -1.888, -0.23], [-2.97, -0.638, -0.236], [-3.959, -0.867, 2.165], [-2.042, -1.381, 3.707]]}

Relaxed:
{"atoms": ["C", "C", "C", "C", "C", "C", "C", "C", "C", "C", "C", "C", "O", "H", "H", "H", "H", "H", "H", "H", "H", "H", "H", "H", "H", "H", "H", "H", "H"],
 "positions": [[1.438, 2.457, 1.114], [0.409, 1.458, 0.604], [1.025, 0.104, 0.23], [2.1, 0.246, -0.813], [1.976, -0.166, -2.077], [0.738, -0.816, -2.62], [-0.449, -0.655, -1.679], [-0.02, -0.93, -0.241], [-1.186, -0.998, 0.678], [-2.515, -0.761, 0.534], [-3.109, -0.959, 1.825], [-2.094, -1.299, 2.652], [-0.913, -1.329, 1.974], [2.154, 2.727, 0.338], [1.998, 2.043, 1.955], [0.957, 3.373, 1.454], [-0.349, 1.296, 1.374], [-0.107, 1.876, -0.264], [1.49, -0.292, 1.139], [3.029, 0.71, -0.504], [2.811, -0.04, -2.756], [0.937, -1.879, -2.788], [0.502, -0.398, -3.601], [-0.844, 0.361, -1.752], [-1.253, -1.334, -1.966], [0.475, -1.908, -0.223], [-3.014, -0.475, -0.376], [-4.144, -0.863, 2.094], [-2.043, -1.548, 3.696]]}

## C=C[C@@H](N/C=C\COC)c1ccco1

0.659 eV higher:
{"atoms": ["C", "C", "C", "N", "C", "C", "C", "O", "C", "C", "C", "C", "C", "O", "H", "H", "H", "H", "H", "H", "H", "H", "H", "H", "H", "H", "H", "H", "H"],
 "positions": [[-1.877, -1.555, 1.862], [-1.635, -0.276, 1.974], [-0.472, 0.442, 1.432], [0.302, -0.431, 0.457], [1.572, -0.09, 0.136], [2.193, -0.373, -0.988], [1.544, -1.029, -2.17], [0.615, -2.022, -1.81], [1.205, -3.181, -1.223], [-0.869, 1.726, 0.787], [-0.67, 2.21, -0.448], [-1.302, 3.542, -0.438], [-1.806, 3.713, 0.786], [-1.483, 2.569, 1.58], [-2.773, -2.049, 2.253], [-1.198, -2.235, 1.257], [-2.34, 0.333, 2.556], [0.263, 0.685, 2.238], [-0.24, -0.815, -0.258], [2.093, 0.436, 0.887], [3.28, -0.1, -1.115], [2.281, -1.446, -2.819], [0.936, -0.308, -2.759], [1.978, -3.564, -1.848], [0.482, -3.895, -1.041], [1.717, -2.864, -0.257], [-0.209, 1.734, -1.275], [-1.37, 4.258, -1.221], [-2.287, 4.501, 1.286]]}

Relaxed:
{"atoms": ["C", "C", "C", "N", "C", "C", "C", "O", "C", "C", "C", "C", "C", "O", "H", "H", "H", "H", "H", "H", "H", "H", "H", "H", "H", "H", "H", "H", "H"],
 "positions": [[-1.873, -1.595, 1.845], [-1.625, -0.296, 1.995], [-0.432, 0.422, 1.418], [0.298, -0.409, 0.494], [1.589, -0.059, 0.15], [2.206, -0.357, -1.004], [1.531, -1.019, -2.171], [0.599, -2.032, -1.814], [1.224, -3.14, -1.199], [-0.852, 1.718, 0.785], [-0.688, 2.232, -0.46], [-1.301, 3.529, -0.439], [-1.782, 3.698, 0.813], [-1.518, 2.602, 1.58], [-2.753, -2.041, 2.284], [-1.204, -2.237, 1.29], [-2.306, 0.328, 2.559], [0.245, 0.664, 2.246], [-0.246, -0.806, -0.26], [2.132, 0.453, 0.937], [3.249, -0.095, -1.1], [2.285, -1.44, -2.845], [0.945, -0.299, -2.747], [1.985, -3.568, -1.859], [0.452, -3.881, -1.018], [1.693, -2.859, -0.254], [-0.18, 1.756, -1.279], [-1.368, 4.235, -1.247], [-2.31, 4.496, 1.302]]}